## Geometry, calculated (gas phase, Å, at the energy minimum)

36
C13H16ClF2NO2S
H 0.7931 0.5152 2.0405
C -1.7093 -2.0545 -0.9556
C -3.0157 -3.4327 0.4973
O 1.1667 2.6007 0.6026
S 0.7763 0.8620 -1.4579
C -0.1656 -0.2740 -0.3677
H 3.0657 -0.7918 -0.7698
H -4.4885 -4.6767 -0.4452
C 0.5963 3.6854 -0.0883
C 2.5006 0.6738 0.7336
H -0.1697 3.3492 -0.7900
C 1.8364 1.6706 -0.2081
O -0.7134 -1.1457 -1.2885
C -2.4009 -2.5480 -2.0562
C -3.7110 -3.9412 -0.5914
H 4.0099 -0.8667 0.7245
H 3.0122 1.2832 1.4827
H -2.1461 -2.1806 -3.0394
H -0.7509 4.0261 1.5818
H 1.1368 -1.6731 0.1197
H -3.2511 -3.7723 1.4960
H 1.3555 4.2632 -0.6252
C -0.0477 4.5640 0.9485
H -3.9311 -3.8793 -2.7291
C 3.5243 -0.1946 0.0174
C 1.4441 -0.1469 1.4726
H 4.2967 0.4173 -0.4480
F -0.7027 5.5721 0.3174
N 0.5981 -0.9686 0.6098
C -2.0036 -2.4901 0.3299
F 0.8933 5.1300 1.7437
H -1.4553 -2.1111 1.1754
Cl -1.4649 0.6732 0.4867
H 2.5885 2.1768 -0.8252
H 1.9305 -0.8200 2.1776
C -3.3975 -3.4950 -1.8717

Structure: C[C@@H]1CN[C@](Cl)(Oc2ccccc2)S[C@H]1OCC(F)F

35
C11H14F3N5O2
C 3.9173 0.2880 -0.6171
F -0.0605 -2.2141 -0.8532
C 4.8639 0.0451 -1.5898
H 0.7690 0.4297 -3.5536
H -0.7474 0.3784 3.3297
H -4.3433 -0.6225 1.2009
N 4.5281 -0.0220 -2.8896
H 5.9045 -0.0989 -1.3401
H 0.8613 0.7935 -0.0992
C -1.5461 0.8000 2.7194
H -3.8233 1.0622 1.2219
F 0.9679 -2.9288 0.9011
C -3.8068 0.1270 1.7820
C -0.1649 -2.4023 0.4687
H -2.1472 -1.1067 0.0305
C -1.2169 0.8503 0.3464
H 2.9677 0.1010 -4.2243
F -1.1403 -3.3050 0.6437
N -0.9626 1.5552 1.5959
H -2.1537 1.4450 3.3533
H -1.2940 2.5053 1.5567
H -2.3879 -1.2197 2.6908
N 2.6205 0.4701 -0.9055
O -0.3880 -1.2720 1.1401
H -4.3505 0.2886 2.7114
N 0.9735 0.5700 -2.5786
C -0.2045 0.6894 -1.8312
O -1.2751 0.6279 -2.4128
N -0.0599 0.8960 -0.5067
H 4.1885 0.3421 0.4280
C 2.2847 0.3996 -2.1862
C 3.2559 0.1531 -3.1808
H -2.0486 1.2563 -0.2310
C -1.6013 -0.5641 0.7988
C -2.3801 -0.3178 2.0801

Structure: C[C@@H]1CN[C@@H](NC(=O)Nc2cnccn2)[C@H]1OC(F)(F)F

35
C11H14F3N5O2
H 0.6796 -1.6009 2.0968
N 0.7332 -0.4023 -0.4997
C 2.9932 3.2021 -1.2680
H 1.0498 5.6895 -0.5560
H -1.4751 -0.2852 0.4520
H 3.9965 3.0170 -1.6336
C 0.1614 -2.4634 1.6542
H -1.9307 -2.1164 3.5907
H 3.5359 0.7410 -1.5215
C -3.0707 -0.7981 -1.2939
C -0.0556 -1.6380 -0.5045
O 2.5839 -1.4068 -1.3646
H 1.5154 -2.8000 0.0819
C 1.9757 -0.4062 -1.0227
N 0.5258 -2.7108 0.2663
C -1.9768 -1.4840 2.7051
C 1.3684 4.6646 -0.6732
H -1.4709 -0.5452 2.9354
F -2.1783 -0.2205 -2.1116
F -3.6045 0.1937 -0.5651
H -1.8323 -3.1123 1.3009
H -0.4730 3.7811 -0.0085
O -2.5308 -1.7554 -0.5342
H 0.3031 0.5053 -0.3667
C -1.3290 -2.1692 1.5178
H 0.3598 -3.3378 2.2704
N 2.6076 0.8386 -1.1457
H -3.0253 -1.2660 2.5040
C 0.5308 3.6121 -0.3725
N 0.9064 2.3316 -0.5125
N 2.6171 4.4557 -1.1257
F -4.0290 -1.3297 -2.0278
C -1.3806 -1.3493 0.2287
C 2.1362 2.1216 -0.9637
H -0.2172 -1.9568 -1.5327

Structure: C[C@@H]1CN[C@H](NC(=O)Nc2cnccn2)[C@H]1OC(F)(F)F

34
C11H16N4O3
H -2.0672 -2.6521 -0.1276
N 2.1382 1.1864 -0.2581
C -2.1123 1.2401 -0.7781
H 4.0052 1.2041 0.7218
H -3.7049 2.0235 -0.2006
H 2.7522 2.2087 1.4536
H -1.4071 -0.3943 0.3899
O 0.1670 1.9704 0.7064
C -1.2886 -0.0337 -0.6309
H 2.0702 1.2636 3.6281
H -2.9048 -4.2519 -1.8687
C 2.9460 1.2536 0.9643
C 0.8168 0.8105 0.2111
N -2.4650 -1.6976 -3.8194
H 3.6913 0.5649 3.5882
H 0.8125 -1.1433 1.1447
H -1.7976 0.1688 -3.3469
C -2.6310 -3.2383 -2.1263
H 0.2154 0.7799 -1.7114
C 2.6447 0.3809 3.3439
N 0.1214 0.1839 -0.8935
C -1.8394 -1.0769 -1.5765
O -3.2140 1.2121 -0.0166
H 0.2549 2.6454 0.0239
C 2.4694 0.0989 1.8619
H 2.4782 0.4290 -0.8408
C 1.0010 -0.1099 1.4297
N -2.7755 -2.9282 -3.4111
C -2.0168 -0.8093 -2.9375
H 2.3019 -0.4557 3.9518
H 3.0395 -0.7946 1.5980
O -1.8417 2.1382 -1.5323
C -2.1662 -2.3482 -1.1608
H 0.3061 0.1710 2.2199

Structure: C[C@@H]1CN[C@@](O)(N[C@@H](C(=O)O)c2ccnnc2)C1